Geometry, calculated (isolated molecules, Å, at the energy minimum)

CC(=O)S[C@@H](c1ccccc1)[C@@H](O)C(=O)N[C@]1(C)CNC[C@@H](C)C1, C18H26N2O3S

Rotational constants (GHz): 0.361, 0.122, 0.106

50
C18H26N2O3S
H 0.883 1.141 -1.909
C 0.222 -3.258 0.364
H 0.880 5.035 -4.451
H -2.297 0.499 -0.658
C 1.059 -1.208 3.554
C -0.159 1.420 -1.747
H 0.979 -2.883 -0.322
C 0.414 3.350 -3.213
H -1.727 -1.080 3.395
H -1.919 3.316 -0.756
C -1.450 5.004 -1.995
C 0.264 4.661 -3.645
H -1.153 -1.874 -4.509
H -0.403 -0.892 -5.777
N -1.327 -1.980 3.628
H -0.306 -1.144 5.236
H -0.844 -3.782 2.732
H 0.560 -4.213 0.768
H 2.637 -2.099 4.731
C -0.090 -1.782 4.378
S -1.083 0.264 -2.817
C -0.002 -2.263 1.495
C 2.331 -1.111 4.382
C 0.250 -0.180 0.137
H -2.176 5.646 -1.515
C -0.486 1.101 -0.291
N -0.465 -0.986 0.943
C -0.670 5.493 -3.035
C 1.277 -2.075 2.319
C -1.112 -2.768 2.426
H 0.215 -2.758 4.772
O 1.381 0.011 -3.754
C -1.303 3.689 -1.562
H 2.061 -1.663 1.685
C 0.246 -0.374 -3.831
O 1.399 -0.380 -0.224
H 1.144 2.700 -3.680
H 0.774 -0.203 3.226
H -0.786 6.515 -3.367
H -0.704 -3.423 -0.188
H -0.084 1.909 0.325
H 3.149 -0.697 3.793
H -2.052 -2.836 1.873
H 0.554 -2.138 -4.966
H 1.602 -3.070 2.642
C -0.368 2.852 -2.169
H 2.187 -0.476 5.257
C -0.229 -1.397 -4.827
O -1.875 1.057 0.005
H -1.399 -0.671 1.146

CC(=O)S[C@@]1(N(C)C)CCCC[C@H]2COC[C@@]21C, C14H25NO2S

Rotational constants (GHz): 0.524, 0.336, 0.305

43
C14H25NO2S
H 0.746 -0.825 2.045
C 0.149 0.477 -3.083
H 1.362 -2.122 0.718
C 3.733 2.399 0.769
H -0.325 1.176 -3.768
C 2.273 2.060 0.568
H 4.342 2.074 -0.070
H 0.643 0.932 2.155
H -1.098 2.224 1.139
C 0.269 0.067 -0.632
H 0.926 2.581 -1.953
C -0.666 0.115 0.639
H -0.203 -4.105 0.887
H -0.659 -0.059 2.778
C -0.471 -3.216 0.311
H -2.032 1.570 -0.243
H 1.236 0.557 -3.222
H -0.806 2.786 -2.280
C 0.496 -1.377 -1.139
H -0.174 -0.521 -3.358
H -0.211 2.651 -0.619
H -3.106 -0.892 2.295
H -2.370 -2.920 1.242
S 2.095 0.520 -0.289
H -3.867 -0.418 0.767
H 1.442 -3.214 -0.632
H 1.306 -1.339 -1.867
O -2.607 0.971 1.643
O 1.383 2.760 0.990
C 0.075 0.025 1.977
C -1.767 -0.991 0.561
N -0.270 0.848 -1.734
C -0.083 2.294 -1.630
C 0.793 -2.492 -0.134
H 4.084 1.888 1.666
H -1.042 -2.239 2.143
C -1.591 1.347 0.731
H -2.069 -1.088 -0.484
H -0.984 -3.574 -0.586
C -1.432 -2.368 1.131
H -0.399 -1.658 -1.696
C -2.941 -0.375 1.348
H 3.822 3.472 0.916

CC(=O)S[C@@]1(N(C)C)CCCC[C@H]2COC[C@]21C, C14H25NO2S

Rotational constants (GHz): 0.529, 0.353, 0.317

43
C14H25NO2S
H -0.977 -2.389 -1.681
C -2.044 -1.595 0.247
H 0.742 -1.821 -3.197
C 0.528 -1.112 -2.392
C -0.413 1.237 -2.075
H 0.599 1.641 -2.014
C -1.003 1.129 -0.671
H 3.451 3.303 1.290
N -0.834 0.529 1.725
H -0.063 0.258 -3.931
C -0.390 -0.022 -2.927
C 0.195 -2.194 1.124
C -0.080 -1.928 -1.260
O 0.876 3.015 0.828
H -1.404 -0.420 -3.033
H 0.722 -0.407 2.803
C -1.770 1.628 1.911
C -0.544 -1.292 0.105
C 1.762 2.235 0.569
H 0.691 1.352 2.965
H -1.025 2.139 -0.273
H -2.605 1.557 1.219
C -0.311 0.239 0.381
H -0.381 -2.365 2.031
H 1.486 -0.680 -2.101
H 1.174 -1.781 1.389
H -1.311 2.617 1.822
H 1.879 -2.713 -0.763
C 3.207 2.659 0.449
H 3.314 3.237 -0.468
H -0.534 0.356 3.764
H 3.884 1.809 0.416
H -2.177 1.530 2.917
C 0.839 -3.065 -0.816
C 0.068 0.454 2.860
H -2.171 -2.677 0.269
H 0.793 -3.939 -1.462
H -2.040 0.797 -0.750
O 0.388 -3.435 0.473
H -2.441 -1.172 1.167
H -2.615 -1.216 -0.601
S 1.544 0.509 0.281
H -1.009 1.993 -2.591

CC(=O)S[C@@H]1C[C@@H](Cc2csnn2)C[C@@H](/C=N/O)[C@H](Cl)C1, C13H18ClN3O2S2

Rotational constants (GHz): 0.238, 0.150, 0.102

39
C13H18ClN3O2S2
N 3.612 -2.285 -1.529
H -1.016 1.044 5.695
H -1.066 1.747 -0.431
O 0.844 1.153 3.595
C -0.847 0.486 -2.692
H -0.470 1.505 -2.797
H 0.499 1.095 1.225
C 3.169 -1.414 -0.716
O 5.005 -2.181 -1.655
C 1.427 -1.254 1.029
H 1.532 -0.210 -2.275
H -1.942 2.294 4.849
H -0.292 2.634 5.442
C -2.333 0.488 -2.849
Cl 1.942 -2.818 1.751
H 2.070 -0.505 1.493
C -0.947 1.885 5.005
H -2.114 0.371 -0.142
H -0.050 -1.143 2.533
H 1.517 0.826 -0.868
S -1.509 1.149 2.417
H -0.753 -1.128 -1.315
N -4.281 -0.605 -2.914
H 1.234 -2.221 -0.871
C 1.131 -0.118 -1.264
C 1.695 -1.314 -0.474
H 3.849 -0.722 -0.219
C -0.334 1.388 3.723
H -0.409 -0.110 -3.495
C -0.395 0.476 1.154
C -1.066 0.677 -0.201
H -0.699 -1.674 0.990
C -0.006 -0.974 1.460
C -3.163 1.562 -3.036
C -0.399 -0.094 -1.344
H 5.214 -2.905 -2.248
S -4.749 0.998 -3.125
N -3.006 -0.704 -2.786
H -2.892 2.601 -3.115

CC(=O)S[C@@H]1C[C@@]2([C@@H](C)CN)CCO[C@H]12, C11H19NO2S

Rotational constants (GHz): 0.894, 0.352, 0.335

34
C11H19NO2S
H 0.051 0.996 2.642
H -1.792 -0.482 -1.485
H 1.247 -2.860 -1.255
C -0.937 4.728 -0.808
H -1.297 -0.044 0.753
H 0.589 -1.856 2.289
H 1.369 0.418 1.883
C -0.767 -0.996 0.834
N 0.676 0.202 2.588
C 0.105 0.775 -1.426
C -0.719 -0.562 -1.634
S -0.635 2.042 -0.389
H 1.578 -0.598 -1.765
C -0.068 -0.988 2.203
H -1.530 4.531 0.081
C 1.141 -0.199 -0.835
H 0.705 -3.168 0.397
H -0.064 5.318 -0.531
C 0.094 -1.197 -0.436
O 2.172 -0.225 0.121
H 3.208 -1.967 -0.337
H -0.507 -0.993 -2.611
H -1.384 -3.069 1.071
H -2.335 -2.187 -0.120
C 1.036 -2.395 -0.293
C -0.455 3.458 -1.458
O 0.014 3.417 -2.567
H -1.518 5.293 -1.532
H 2.525 -1.877 1.298
H -2.583 -1.898 1.602
H -0.846 -1.141 2.955
C -1.830 -2.100 0.842
H 0.417 1.301 -2.325
C 2.337 -1.673 0.248

CC(=O)S[C@@H]1C[C@@]2([C@H](C)CN)CCO[C@@H]12, C11H19NO2S

Rotational constants (GHz): 0.767, 0.335, 0.277

34
C11H19NO2S
H -1.058 1.121 -0.112
H -0.676 -2.064 2.353
H 0.547 -1.778 -1.156
H 0.707 -0.107 2.729
S -2.042 -0.940 -1.814
H 2.096 -0.878 1.949
C 0.360 -2.142 2.005
O 0.393 -2.653 0.674
H 1.104 0.885 -1.164
H -1.372 0.415 1.483
H 2.562 3.797 0.196
H -4.117 -0.359 -3.486
N 2.553 2.887 -0.244
C 1.555 0.637 -0.198
H -2.002 -1.699 0.436
C -0.908 0.243 0.514
H -4.372 1.238 -2.763
O -3.903 0.066 -0.259
H 2.741 -1.056 -0.872
H 3.478 -0.153 0.449
C 0.565 -0.253 0.546
H 3.476 0.508 -1.186
C -4.440 0.165 -2.590
C 1.754 1.952 0.547
C -1.346 -1.073 -0.165
C -3.585 -0.175 -1.398
H -5.474 -0.082 -2.361
H 3.516 2.581 -0.286
H 0.782 2.415 0.722
H 0.889 -2.846 2.641
H 2.191 1.735 1.532
C 0.126 -1.564 -0.175
C 1.013 -0.766 1.917
C 2.887 -0.056 -0.464